Computed effects of one substituent (gas phase, 298.15 K, from a machine-learned potential, ±0.03 eV):

**Bond dissociation enthalpy**

{"substituent": "tert-butyl", "molecule": "CC(C)(C)CSCc1ccc(N)cc1", "product": "CC(C)(C)CS[CH]c1ccc(N)cc1 + [H]", "bond_dissociation_enthalpy_ev": 3.620}
{"substituent": "H", "molecule": "CSCc1ccc(N)cc1", "product": "CS[CH]c1ccc(N)cc1 + [H]", "bond_dissociation_enthalpy_ev": 3.633}
{"substituent": "trimethylsilyl", "molecule": "C[Si](C)(C)CSCc1ccc(N)cc1", "product": "C[Si](C)(C)CS[CH]c1ccc(N)cc1 + [H]", "bond_dissociation_enthalpy_ev": 3.650}
{"substituent": "4-methoxyphenyl", "molecule": "COc1ccc(CSCc2ccc(N)cc2)cc1", "product": "COc1ccc(CS[CH]c2ccc(N)cc2)cc1 + [H]", "bond_dissociation_enthalpy_ev": 3.704}
{"substituent": "formyl", "molecule": "Nc1ccc(CSCC=O)cc1", "product": "Nc1ccc([CH]SCC=O)cc1 + [H]", "bond_dissociation_enthalpy_ev": 3.710}
{"substituent": "4-chlorophenyl", "molecule": "Nc1ccc(CSCc2ccc(Cl)cc2)cc1", "product": "Nc1ccc([CH]SCc2ccc(Cl)cc2)cc1 + [H]", "bond_dissociation_enthalpy_ev": 3.717}
{"substituent": "carboxy", "molecule": "Nc1ccc(CSCC(=O)O)cc1", "product": "Nc1ccc([CH]SCC(=O)O)cc1 + [H]", "bond_dissociation_enthalpy_ev": 3.727}

**Hydration of the carbonyl group with O**

{"substituent": "fluoro", "molecule": "[N-]=[N+]=CC(=O)CF", "product": "[N-]=[N+]=CC(O)(O)CF", "reaction_enthalpy_ev": -0.098}
{"substituent": "methoxymethyl", "molecule": "COCCC(=O)C=[N+]=[N-]", "product": "COCCC(O)(O)C=[N+]=[N-]", "reaction_enthalpy_ev": -0.058}
{"substituent": "nitro", "molecule": "[N-]=[N+]=CC(=O)C[N+](=O)[O-]", "product": "[N-]=[N+]=CC(O)(O)C[N+](=O)[O-]", "reaction_enthalpy_ev": 0.018}
{"substituent": "carboxy", "molecule": "[N-]=[N+]=CC(=O)CC(=O)O", "product": "[N-]=[N+]=CC(O)(O)CC(=O)O", "reaction_enthalpy_ev": 0.018}
{"substituent": "mercapto", "molecule": "[N-]=[N+]=CC(=O)CS", "product": "[N-]=[N+]=CC(O)(O)CS", "reaction_enthalpy_ev": 0.020}
{"substituent": "methylsulfonyl", "molecule": "CS(=O)(=O)CC(=O)C=[N+]=[N-]", "product": "CS(=O)(=O)CC(O)(O)C=[N+]=[N-]", "reaction_enthalpy_ev": 0.029}
{"substituent": "bromo", "molecule": "[N-]=[N+]=CC(=O)CBr", "product": "[N-]=[N+]=CC(O)(O)CBr", "reaction_enthalpy_ev": 0.077}
{"substituent": "methylthio", "molecule": "CSCC(=O)C=[N+]=[N-]", "product": "CSCC(O)(O)C=[N+]=[N-]", "reaction_enthalpy_ev": 0.085}
{"substituent": "4-chlorophenyl", "molecule": "[N-]=[N+]=CC(=O)Cc1ccc(Cl)cc1", "product": "[N-]=[N+]=CC(O)(O)Cc1ccc(Cl)cc1", "reaction_enthalpy_ev": 0.092}
{"substituent": "chloro", "molecule": "[N-]=[N+]=CC(=O)CCl", "product": "[N-]=[N+]=CC(O)(O)CCl", "reaction_enthalpy_ev": 0.093}
{"substituent": "fluoromethyl", "molecule": "[N-]=[N+]=CC(=O)CCF", "product": "[N-]=[N+]=CC(O)(O)CCF", "reaction_enthalpy_ev": 0.098}
{"substituent": "dimethylamino", "molecule": "CN(C)CC(=O)C=[N+]=[N-]", "product": "CN(C)CC(O)(O)C=[N+]=[N-]", "reaction_enthalpy_ev": 0.103}
{"substituent": "4-fluorophenyl", "molecule": "[N-]=[N+]=CC(=O)Cc1ccc(F)cc1", "product": "[N-]=[N+]=CC(O)(O)Cc1ccc(F)cc1", "reaction_enthalpy_ev": 0.110}
{"substituent": "4-aminophenyl", "molecule": "[N-]=[N+]=CC(=O)Cc1ccc(N)cc1", "product": "[N-]=[N+]=CC(O)(O)Cc1ccc(N)cc1", "reaction_enthalpy_ev": 0.129}
{"substituent": "4-methylphenyl", "molecule": "Cc1ccc(CC(=O)C=[N+]=[N-])cc1", "product": "Cc1ccc(CC(O)(O)C=[N+]=[N-])cc1", "reaction_enthalpy_ev": 0.134}
{"substituent": "propynyl", "molecule": "CC#CCC(=O)C=[N+]=[N-]", "product": "CC#CCC(O)(O)C=[N+]=[N-]", "reaction_enthalpy_ev": 0.144}
{"substituent": "cyano", "molecule": "N#CCC(=O)C=[N+]=[N-]", "product": "N#CCC(O)(O)C=[N+]=[N-]", "reaction_enthalpy_ev": 0.146}
{"substituent": "silyl", "molecule": "[N-]=[N+]=CC(=O)C[SiH3]", "product": "[N-]=[N+]=CC(O)(O)C[SiH3]", "reaction_enthalpy_ev": 0.213}
{"substituent": "trimethylsilyl", "molecule": "C[Si](C)(C)CC(=O)C=[N+]=[N-]", "product": "C[Si](C)(C)CC(O)(O)C=[N+]=[N-]", "reaction_enthalpy_ev": 0.315}
{"substituent": "tert-butyl", "molecule": "CC(C)(C)CC(=O)C=[N+]=[N-]", "product": "CC(C)(C)CC(O)(O)C=[N+]=[N-]", "reaction_enthalpy_ev": 0.337}

**Hydrogenation of the C=C bond with [H][H]**

{"substituent": "methylthio", "molecule": "C=CC(OC(=O)CP(C)C)SC", "product": "CCC(OC(=O)CP(C)C)SC", "reaction_enthalpy_ev": -1.417}
{"substituent": "H", "molecule": "C=CCOC(=O)CP(C)C", "product": "CCCOC(=O)CP(C)C", "reaction_enthalpy_ev": -1.385}
{"substituent": "cyanomethyl", "molecule": "C=CC(CC#N)OC(=O)CP(C)C", "product": "CCC(CC#N)OC(=O)CP(C)C", "reaction_enthalpy_ev": -1.376}
{"substituent": "phenyl", "molecule": "C=CC(OC(=O)CP(C)C)c1ccccc1", "product": "CCC(OC(=O)CP(C)C)c1ccccc1", "reaction_enthalpy_ev": -1.365}
{"substituent": "mercapto", "molecule": "C=CC(S)OC(=O)CP(C)C", "product": "CCC(S)OC(=O)CP(C)C", "reaction_enthalpy_ev": -1.333}
{"substituent": "carboxy", "molecule": "C=CC(OC(=O)CP(C)C)C(=O)O", "product": "CCC(OC(=O)CP(C)C)C(=O)O", "reaction_enthalpy_ev": -1.331}
{"substituent": "tert-butyl", "molecule": "C=CC(OC(=O)CP(C)C)C(C)(C)C", "product": "CCC(OC(=O)CP(C)C)C(C)(C)C", "reaction_enthalpy_ev": -1.307}